## Computed bonds broken and formed (isolated molecules, 298.15 K, bond dissociation enthalpies in kJ/mol, ±2 kJ/mol)

ON=Cc1cn[nH]n1 + CCl (chloromethane) → C (methane) + ON=Cc1n[nH]nc1Cl; broken H-C in ON=Cc1cn[nH]n1 505.6, C-Cl in CCl (chloromethane) 349.7; formed H-C in C (methane) 438.0, C-Cl in ON=Cc1n[nH]nc1Cl 417.8; ΔH 855.3 - 855.8 = -0.5 kJ/mol

ClCC1COO1 + N (ammonia) → NCl + CC1COO1; broken Cl-C in ClCC1COO1 349.1, N-H in N (ammonia) 448.6; formed Cl-N in NCl 256.4, C-H in CC1COO1 424.3; ΔH 797.7 - 680.7 = 117.0 kJ/mol